**Geometry of COC(=O)c1cccc(/C=C(/c2ccc(SC)[nH]2)C(C)(C)C)c1, C19H23NO2S (computed, isolated molecules, Å, at the energy minimum)**

46
C19H23NO2S
C 2.2555 -0.3373 -3.9382
H 0.5457 -1.9818 4.8245
H -2.7020 -1.5009 0.0764
C -0.2578 1.0345 3.5203
C 0.2024 0.8409 2.2196
C -0.9278 -0.7603 -0.8771
C 0.5944 -0.7024 -0.6888
C -1.4767 0.6402 -1.1776
H -2.1432 3.5943 6.5148
C 0.9058 -1.3775 2.7996
C -1.8787 3.6802 5.4675
C 1.4242 -0.8481 -1.9057
H 0.9494 0.9552 -2.9100
S 2.4838 0.6246 -5.3690
C 1.1095 0.0364 -6.3924
C 1.2777 -0.5696 0.4622
C -1.6597 -1.3236 0.3451
N 1.4058 0.0614 -2.9294
H -1.0530 1.0538 -2.0937
C 2.8163 -1.5342 -3.5511
H 3.5179 -2.1042 -4.1348
H -1.1806 4.4982 5.3114
C -0.8742 2.3486 3.8421
C -0.1427 0.0161 4.4644
H -0.5049 0.1712 5.4689
C 2.2927 -1.8550 -2.2722
H 0.1053 1.6500 1.5094
H -2.3392 -1.7333 -2.1830
C 0.4464 -1.1881 4.0976
H -1.2237 -2.2725 0.6585
H -0.8218 -1.3278 -2.9916
H -0.8856 -2.6919 -1.8787
O -1.0148 3.2459 3.0475
H -1.2717 1.3296 -0.3595
H -1.6472 -0.6462 1.1939
H -2.5580 0.5883 -1.3165
H 0.1582 0.2094 -5.8962
H 1.1417 0.6095 -7.3169
C -1.2570 -1.6828 -2.0586
H 1.3594 -2.3192 2.5193
C 0.7692 -0.3725 1.8390
H 1.2306 -1.0203 -6.6137
H -2.7632 3.8469 4.8585
O -1.2676 2.4327 5.1224
H 2.4995 -2.7330 -1.6845
H 2.3601 -0.5856 0.3764

Rotational constants (GHz): 0.496, 0.097, 0.092